Geometry, computed (isolated molecules, Å, at the energy minimum):

CC(=O)CC[C@@H](O)c1ccc(C)cc1, C12H16O2:

30
CC(=O)CC[C@@H](O)c1ccc(C)cc1
H -0.8781 -2.2293 -0.8499
C 0.1817 0.2782 -0.8392
O 0.0511 -0.2042 -2.1764
C -2.7510 -1.3899 1.8642
C -0.8663 -0.2988 0.0783
H 1.6490 -1.1946 -0.3864
C -2.2159 -2.1568 0.8290
C -3.7773 -1.9646 2.7991
H -3.5883 -3.0201 2.9881
H -1.0797 1.5012 1.2216
C 2.6729 0.4816 -1.2554
H -2.5296 -3.1869 0.7149
C 1.5804 -0.1053 -0.3794
C 2.8295 1.9801 -1.1217
H 4.6931 2.0998 -2.1819
H -2.7266 0.5440 2.7887
H 3.2884 2.6074 -3.1036
H 2.4992 0.2409 -2.3058
O 2.2545 2.6168 -0.2648
H -3.7729 -1.4408 3.7531
H 1.7055 0.2326 0.6489
C 3.7494 2.6409 -2.1155
H 0.0941 1.3677 -0.8275
C -1.2845 -1.6221 -0.0523
C -1.3983 0.4723 1.1080
H -0.8440 -0.0203 -2.4687
H -4.7796 -1.8787 2.3776
H 3.6433 0.0438 -1.0025
H 3.9258 3.6737 -1.8318
C -2.3258 -0.0688 1.9913

Rotational constants (GHz): 1.931, 0.288, 0.266

CC(=O)N[C@@H](O)CN, C4H10N2O2:

18
CC(=O)N[C@@H](O)CN
C -0.2670 0.9577 -0.4769
H -1.8043 -2.0948 2.3337
H 1.9939 -0.0774 -2.6668
H 0.2849 -1.0405 -0.2186
H -1.2728 1.3748 -0.5415
H 2.2647 0.6208 -1.2202
N 1.5966 0.0774 -1.7516
H 0.1359 1.9026 1.1326
H 0.4546 1.8291 -2.2645
C -0.8597 -0.4557 1.3843
O -1.3337 0.5118 1.9659
C 0.3446 0.8227 -1.8540
H -0.4114 -2.5798 1.3458
H -0.3433 0.2646 -2.4880
N -0.3669 -0.3516 0.1244
H -0.1763 -1.7638 2.9070
C -0.8008 -1.8196 2.0182
O 0.5609 1.8216 0.2704

Rotational constants (GHz): 3.740, 1.292, 1.079

CC(=O)N[C@@H](O)CP(C)C, C6H14NO2P:

24
CC(=O)N[C@@H](O)CP(C)C
H -3.5096 -2.2855 -0.4507
H -1.2216 1.0984 -2.5651
N -1.3903 -0.0265 -0.3533
H 0.2322 -0.2916 -1.6009
C -3.5156 -1.2107 -0.2800
O -2.3617 -0.6192 -2.2911
H -4.4558 -0.8184 -0.6582
H 3.2670 1.3434 1.3125
C -0.2382 0.5254 -1.0455
H 3.0490 0.4566 2.8344
P 1.2110 0.0000 1.3237
C -2.3869 -0.5999 -1.0659
O -0.6223 1.5323 -1.9432
H 0.2579 2.0149 0.3817
H 1.6146 1.4656 -0.6021
C 0.7316 1.1319 -0.0539
H -3.4402 -1.0175 0.7875
H 2.9605 -0.7104 -0.2489
H 2.1024 1.9105 2.5257
C 2.2334 -1.2077 0.3952
H 2.7635 -1.8465 1.1006
H 1.5944 -1.8447 -0.2150
C 2.5383 1.0275 2.0603
H -1.4135 -0.0278 0.6518

Rotational constants (GHz): 1.993, 0.569, 0.514